**Heats of reaction (computed, gas phase, 298.15 K, ±3 kJ/mol)**

reaction: type; ΔH (kJ/mol)
- CCC(C)OC + C (methane) → CC (ethane) + CCCOC: exchange of groups with methane; 23.7
- CCC(C)OC + C (methane) → CC (ethane) + COC(C)C: exchange of groups with methane; 11.2
- CCC(C)OC + ClCl (chlorine) → CCC(C)OCCl + Cl (hydrogen chloride): chlorination of a saturated carbon; -138.6
- CCC(C)OC + ClCl (chlorine) → CCC(C)(Cl)OC + Cl (hydrogen chloride): chlorination of a saturated carbon; -148.1
- NC1COC(C=O)C1 + NO (hydroxylamine) → NC1COC(C=NO)C1 + O (water): oxime formation; -47.8
- NC1COC(C=O)C1 + CO (methanol) → COC(O)C1CC(N)CO1: addition of methanol to the carbonyl group; -53.4
- NC1COC(C=O)C1 + CN (methylamine) → CN=CC1CC(N)CO1 + O (water): imine formation with methylamine; -14.7
- NC1COC(C=O)C1 + C#N (hydrogen cyanide) → N#CC(O)C1CC(N)CO1: addition of hydrogen cyanide to the carbonyl group; -61.5
- NC1COC(C=O)C1 + O (water) → NC1COC(C(O)O)C1: hydration of the carbonyl group; -33.3
- NC1COC(C=O)C1 + C (methane) → C=O (formaldehyde) + CC1CC(N)CO1: exchange of groups with methane; 41.3
- NC1COC(C=O)C1 + ClCl (chlorine) → NC1(Cl)COC(C=O)C1 + Cl (hydrogen chloride): chlorination of a saturated carbon; -143.5
- NC1COC(C=O)C1 + [H][H] (hydrogen) → NC1COC(CO)C1: hydrogenation of the C=O bond; -84.0
- c1ccc2c(c1)CCCCSC2 + O[N+](=O)[O-] (nitric acid) → O=[N+]([O-])c1cccc2c1CSCCCC2 + O (water): nitration of the aromatic ring with nitric acid; -111.0
- c1ccc2c(c1)CCCCSC2 + OO (hydrogen peroxide) → O=S1CCCCc2ccccc2C1 + O (water): oxidation of the sulfur atom with hydrogen peroxide; -224.0
- c1ccc2c(c1)CCCCSC2 + ClCl (chlorine) → Clc1ccc2c(c1)CCCCSC2 + Cl (hydrogen chloride): chlorination of the aromatic ring; -124.1
- c1ccc2c(c1)CCCCSC2 + ClCl (chlorine) → Clc1ccc2c(c1)CSCCCC2 + Cl (hydrogen chloride): chlorination of the aromatic ring; -123.5
- c1ccc2c(c1)CCCCSC2 + ClCl (chlorine) → ClC1CCCc2ccccc2CS1 + Cl (hydrogen chloride): chlorination of a saturated carbon; -120.3
- c1ccc2c(c1)CCCCSC2 + ClCl (chlorine) → ClC1CCc2ccccc2CSC1 + Cl (hydrogen chloride): chlorination of a saturated carbon; -123.3
- c1ccc2c(c1)CCCCSC2 + O[N+](=O)[O-] (nitric acid) → O=[N+]([O-])c1cccc2c1CCCCSC2 + O (water): nitration of the aromatic ring with nitric acid; -116.5
- CC(=O)Nc1cnccc1N + O[N+](=O)[O-] (nitric acid) → CC(=O)Nc1cnc([N+](=O)[O-])cc1N + O (water): nitration of the aromatic ring with nitric acid; -123.1
- CC(=O)Nc1cnccc1N + C (methane) → CC (ethane) + Nc1ccncc1NC=O: exchange of groups with methane; 37.7
- CC(=O)Nc1cnccc1N + O (water) → CC(=O)O (acetic acid) + Nc1ccncc1N: hydrolysis of the C(=O)-N bond; 11.6
- CC(=O)Nc1cnccc1N + ClCl (chlorine) → CC(=O)Nc1c(N)ccnc1Cl + Cl (hydrogen chloride): chlorination of the aromatic ring; -133.6
- CC(=O)Nc1cnccc1N + O[N+](=O)[O-] (nitric acid) → CC(=O)Nc1c(N)ccnc1[N+](=O)[O-] + O (water): nitration of the aromatic ring with nitric acid; -123.6
- CC(=O)Nc1cnccc1N + ClCl (chlorine) → CC(=O)Nc1cncc(Cl)c1N + Cl (hydrogen chloride): chlorination of the aromatic ring; -123.2
- CC(=O)Nc1cnccc1N + ClCl (chlorine) → Nc1ccncc1NC(=O)CCl + Cl (hydrogen chloride): chlorination of a saturated carbon; -110.6
- CC(=O)c1cccc2cc(C#N)[nH]c12 + CO (methanol) → COC(C)(O)c1cccc2cc(C#N)[nH]c12: addition of methanol to the carbonyl group; -21.8
- CC(=O)c1cccc2cc(C#N)[nH]c12 + ClCl (chlorine) → CC(=O)c1cccc2c(Cl)c(C#N)[nH]c12 + Cl (hydrogen chloride): chlorination of the aromatic ring; -109.1
- CC(=O)c1cccc2cc(C#N)[nH]c12 + CN (methylamine) → CN=C(C)c1cccc2cc(C#N)[nH]c12 + O (water): imine formation with methylamine; -5.2
- CC(=O)c1cccc2cc(C#N)[nH]c12 + O[N+](=O)[O-] (nitric acid) → CC(=O)c1c([N+](=O)[O-])ccc2cc(C#N)[nH]c12 + O (water): nitration of the aromatic ring with nitric acid; -91.7
- CC(=O)c1cccc2cc(C#N)[nH]c12 + C (methane) → C#N (hydrogen cyanide) + CC(=O)c1cccc2cc(C)[nH]c12: exchange of groups with methane; 24.0
- CC(=O)c1cccc2cc(C#N)[nH]c12 + ClCl (chlorine) → CC(=O)c1ccc(Cl)c2cc(C#N)[nH]c12 + Cl (hydrogen chloride): chlorination of the aromatic ring; -123.3
- CC(=O)c1cccc2cc(C#N)[nH]c12 + ClCl (chlorine) → N#Cc1cc2cccc(C(=O)CCl)c2[nH]1 + Cl (hydrogen chloride): chlorination of a saturated carbon; -98.4
- FC1CCNCC1 + ClCl (chlorine) → FC1CCNCC1Cl + Cl (hydrogen chloride): chlorination of a saturated carbon; -126.5
- FC1CCNCC1 + ClCl (chlorine) → FC1CCNC(Cl)C1 + Cl (hydrogen chloride): chlorination of a saturated carbon; -130.5
- C#CC(C)CCCN + ClCl (chlorine) → C#CC(C)CC(Cl)CN + Cl (hydrogen chloride): chlorination of a saturated carbon; -137.3
- C#CC(C)CCCN + [H][H] (hydrogen) → C=CC(C)CCCN: hydrogenation of the C#C bond to C=C; -166.5
- C#CC(C)CCCN + C (methane) → C#C (acetylene) + CC(C)CCCN: exchange of groups with methane; 31.3
- C#CC(C)CCCN + ClCl (chlorine) → C#CC(C)(Cl)CCCN + Cl (hydrogen chloride): chlorination of a saturated carbon; -124.3
- C#CC(C)CCCN + C (methane) → C#CC(C)CC + CCN (ethylamine): exchange of groups with methane; 10.9
- C=CCC1C=CCCC1C=O + Br (hydrogen bromide) → C=CCC1CC(Br)CCC1C=O: addition of hydrogen bromide to the C=C bond; -72.7
- C=CCC1C=CCCC1C=O + [H][H] (hydrogen) → CCCC1C=CCCC1C=O: hydrogenation of the C=C bond; -120.2
- C=CCC1C=CCCC1C=O + Cl (hydrogen chloride) → C=CCC1C(Cl)CCCC1C=O: addition of hydrogen chloride to the C=C bond; -64.5
- C=CCC1C=CCCC1C=O + C#N (hydrogen cyanide) → C=CCC1C=CCCC1C(O)C#N: addition of hydrogen cyanide to the carbonyl group; -55.1
- C=CCC1C=CCCC1C=O + Cl (hydrogen chloride) → O=CC1CCC=CC1CCCCl: addition of hydrogen chloride to the C=C bond; -57.1
- C=CCC1C=CCCC1C=O + C (methane) → C=CC (propene) + CC1C=CCCC1C=O: exchange of groups with methane; 11.4
- C=CCC1C=CCCC1C=O + CO (methanol) → C=CCC1C=CCCC1C(O)OC: addition of methanol to the carbonyl group; -47.7
- C=CCC1C=CCCC1C=O + NO (hydroxylamine) → C=CCC1C=CCCC1C=NO + O (water): oxime formation; -53.8